Electron affinities of radicals, calculated (gas phase, 298.15 K, ±0.5 kcal/mol)

radical: anion; electron affinity (kcal/mol)
[C]#CCC(C=CC(C)=O)OC=C: [C-]#CCC(C=CC(C)=O)OC=C; 79.4
C#CCC(C=CC([CH2])=O)OC=C: C#CCC(C=CC([CH2-])=O)OC=C; 54.5
COC(=O)c1cccc2ccc(C([O])=O)cc12: COC(=O)c1cccc2ccc(C(=O)[O-])cc12; 86.2